Computed tautomeric equilibria (isolated molecules, 298.15 K, ±1.5 kJ/mol)

| tautomer A | tautomer B | ΔH (A to B) (kJ/mol) | ΔG (A to B) (kJ/mol) | B at equilibrium (%) |
| --- | --- | --- | --- | --- |
| CC=NOC(=O)CO | CC=NOC(O)=CO | 94.4 | 93.4 | <1 |
| CC=NOC(=O)CO | CC=NOC(O)C=O | 54.2 | 54.0 | <1 |
| CCC(=O)ON=CF | CC=C(O)ON=CF | 96.8 | 96.7 | <1 |
| CCC=NOC(C)=O | C=C(O)ON=CCC | 94.3 | 95.4 | <1 |